## Reaction enthalpies from bond strengths, calculated (isolated molecules, 298.15 K, bond dissociation enthalpies in kJ/mol, ±3 kJ/mol)

COP(=O)(O)OCc1ccc(C(F)(F)F)cc1 + methane, C → COP(=O)(O)OC + Cc1ccc(C(F)(F)F)cc1; broken O-C in COP(=O)(O)OCc1ccc(C(F)(F)F)cc1 333.7, C-H in methane, C 438.0; formed O-C in COP(=O)(O)OC 378.8, C-H in Cc1ccc(C(F)(F)F)cc1 375.8; ΔH 771.7 - 754.6 = 17.1 kJ/mol